Bond dissociation enthalpies, calculated (isolated molecules, 298.15 K, some bonds left out, machine-learned potential, ±2 kJ/mol):

CC(C)CC=NC[N+](=O)[O-]:

bond	radicals formed	bond dissociation enthalpy (kJ/mol)
C-C	methyl radical, [CH3] + C[CH]CC=NC[N+](=O)[O-]	370.7
C-C	isopropyl radical, C[CH]C + [CH2]C=NC[N+](=O)[O-]	328.1
C-C	[CH2]C(C)C + [CH]=NC[N+](=O)[O-]	391.2
C-N	CC(C)CC=[N] + [CH2][N+](=O)[O-]	310.1
C-H	[CH2]C(C)CC=NC[N+](=O)[O-] + hydrogen atom, [H]	426.4
C-H	C[C](C)CC=NC[N+](=O)[O-] + hydrogen atom, [H]	405.8
C-H	CC(C)[CH]C=NC[N+](=O)[O-] + hydrogen atom, [H]	369.3
C-H	CC(C)C[C]=NC[N+](=O)[O-] + hydrogen atom, [H]	408.2
C-H	CC(C)CC=N[CH][N+](=O)[O-] + hydrogen atom, [H]	361.9
C-N	[CH2]N=CCC(C)C + O=[N+][O-]	205.5

CS(=O)(=O)C1CC1C=COC(F)(F)F:

bond	radicals formed	bond dissociation enthalpy (kJ/mol)
C-S	methyl radical, [CH3] + O=[S](=O)C1CC1C=COC(F)(F)F	308.0
C-S	C[S](=O)=O + FC(F)(F)OC=CC1[CH]C1	341.9
C-C	CS(=O)(=O)C1[CH]C1 + [CH]=COC(F)(F)F	478.9
C-O	[CH]=CC1CC1S(C)(=O)=O + [O]C(F)(F)F	457.7
C-O	CS(=O)(=O)C1CC1C=C[O] + F[C](F)F	315.6
C-F	CS(=O)(=O)C1CC1C=CO[C](F)F + fluorine atom, [F]	534.6
C-H	[CH2]S(=O)(=O)C1CC1C=COC(F)(F)F + hydrogen atom, [H]	439.9
C-H	CS(=O)(=O)[C]1CC1C=COC(F)(F)F + hydrogen atom, [H]	449.8
C-H	CS(=O)(=O)C1[CH]C1C=COC(F)(F)F + hydrogen atom, [H]	461.1
C-H	CS(=O)(=O)C1C[C]1C=COC(F)(F)F + hydrogen atom, [H]	400.3
C-H	CS(=O)(=O)C1CC1[C]=COC(F)(F)F + hydrogen atom, [H]	466.6
C-H	CS(=O)(=O)C1CC1C=[C]OC(F)(F)F + hydrogen atom, [H]	472.1

COCC(O)CO[N+](=O)[O-]:

bond	radicals formed	bond dissociation enthalpy (kJ/mol)
C-O	methyl radical, [CH3] + [O]CC(O)CO[N+](=O)[O-]	355.8
C-O	methoxy radical, C[O] + [CH2]C(O)CO[N+](=O)[O-]	364.6
C-C	[CH2]OC + O=[N+]([O-])OC[CH]O	343.7
C-O	COC[CH]CO[N+](=O)[O-] + hydroxyl radical, [OH]	403.9
C-C	COC[CH]O + [CH2]O[N+](=O)[O-]	361.4
C-O	[CH2]C(O)COC + [O][N+](=O)[O-]	346.5
C-H	[CH2]OCC(O)CO[N+](=O)[O-] + hydrogen atom, [H]	406.8
C-H	CO[CH]C(O)CO[N+](=O)[O-] + hydrogen atom, [H]	402.4
C-H	COC[C](O)CO[N+](=O)[O-] + hydrogen atom, [H]	390.4
O-H	COCC([O])CO[N+](=O)[O-] + hydrogen atom, [H]	452.4
N-O	COCC(O)C[O] + O=[N+][O-]	169.8

CC=CCO[N+](=O)[O-]:

bond	radicals formed	bond dissociation enthalpy (kJ/mol)
C-C	methyl radical, [CH3] + [CH]=CCO[N+](=O)[O-]	431.2
C-C	[CH]=CC + [CH2]O[N+](=O)[O-]	424.5
C-O	[CH2]C=CC + [O][N+](=O)[O-]	285.6
C-H	[CH2]C=CCO[N+](=O)[O-] + hydrogen atom, [H]	366.5
C-H	C[C]=CCO[N+](=O)[O-] + hydrogen atom, [H]	455.1
C-H	CC=[C]CO[N+](=O)[O-] + hydrogen atom, [H]	463.6
C-H	CC=C[CH]O[N+](=O)[O-] + hydrogen atom, [H]	357.6
N-O	CC=CC[O] + O=[N+][O-]	175.9

CCCC(O)CC#N:

bond	radicals formed	bond dissociation enthalpy (kJ/mol)
C-C	methyl radical, [CH3] + [CH2]CC(O)CC#N	374.3
C-C	ethyl radical, [CH2]C + [CH2]C(O)CC#N	377.4
C-C	[CH2]CC + N#CC[CH]O	369.9
C-O	CCC[CH]CC#N + hydroxyl radical, [OH]	406.3
C-C	CCC[CH]O + [CH2]C#N	340.5
C-C	[CH2]C(O)CCC + [C]#N	511.8
C-H	[CH2]CCC(O)CC#N + hydrogen atom, [H]	424.7
C-H	C[CH]CC(O)CC#N + hydrogen atom, [H]	414.2
C-H	CC[CH]C(O)CC#N + hydrogen atom, [H]	418.6
C-H	CCC[C](O)CC#N + hydrogen atom, [H]	399.8
O-H	CCCC([O])CC#N + hydrogen atom, [H]	448.8
C-H	CCCC(O)[CH]C#N + hydrogen atom, [H]	397.9

NCn1cccn1:

bond	radicals formed	bond dissociation enthalpy (kJ/mol)
C-N	amino radical, [NH2] + [CH2]n1cccn1	348.0
C-N	[CH2]N + C1=C[N]N=C1	386.0
N-H	[NH]Cn1cccn1 + hydrogen atom, [H]	430.9
C-H	N[CH]n1cccn1 + hydrogen atom, [H]	378.7
C-H	NCn1[c]ccn1 + hydrogen atom, [H]	499.4
C-H	NCn1c[c]cn1 + hydrogen atom, [H]	503.7
C-H	NCn1cc[c]n1 + hydrogen atom, [H]	490.5

NCc1nc2ccc(N)cc2[nH]1:

bond	radicals formed	bond dissociation enthalpy (kJ/mol)
C-N	amino radical, [NH2] + [CH2]c1nc2ccc(N)cc2[nH]1	310.4
C-C	[CH2]N + Nc1ccc2n[c][nH]c2c1	431.2
C-N	NCc1nc2cc[c]cc2[nH]1 + amino radical, [NH2]	431.1
N-H	[NH]Cc1nc2ccc(N)cc2[nH]1 + hydrogen atom, [H]	418.0
C-H	N[CH]c1nc2ccc(N)cc2[nH]1 + hydrogen atom, [H]	336.3
C-H	NCc1nc2[c]cc(N)cc2[nH]1 + hydrogen atom, [H]	477.7
C-H	NCc1nc2c[c]c(N)cc2[nH]1 + hydrogen atom, [H]	474.6
N-H	[NH]c1ccc2nc(CN)[nH]c2c1 + hydrogen atom, [H]	367.0
C-H	NCc1nc2ccc(N)[c]c2[nH]1 + hydrogen atom, [H]	477.4
N-H	NCC1=Nc2ccc(N)cc2[N]1 + hydrogen atom, [H]	382.2

Nc1nc(C(F)C(O)C=O)c(OC(F)(F)F)n1C(F)(F)F:

bond	radicals formed	bond dissociation enthalpy (kJ/mol)
C-N	amino radical, [NH2] + O=CC(O)C(F)c1n[c]n(C(F)(F)F)c1OC(F)(F)F	470.4
C-C	Nc1n[c]c(OC(F)(F)F)n1C(F)(F)F + O=CC(O)[CH]F	472.0
C-F	Nc1nc([CH]C(O)C=O)c(OC(F)(F)F)n1C(F)(F)F + fluorine atom, [F]	415.9
C-C	Nc1nc([CH]F)c(OC(F)(F)F)n1C(F)(F)F + O=C[CH]O	260.9
C-O	Nc1nc(C(F)[CH]C=O)c(OC(F)(F)F)n1C(F)(F)F + hydroxyl radical, [OH]	376.7
C-C	Nc1nc(C(F)[CH]O)c(OC(F)(F)F)n1C(F)(F)F + formyl radical, [CH]=O	322.2
C-O	Nc1nc(C(F)C(O)C=O)[c]n1C(F)(F)F + [O]C(F)(F)F	467.9
C-O	Nc1nc(C(F)C(O)C=O)c([O])n1C(F)(F)F + F[C](F)F	238.0
C-F	Nc1nc(C(F)C(O)C=O)c(O[C](F)F)n1C(F)(F)F + fluorine atom, [F]	537.6
C-N	NC1=NC(C(F)C(O)C=O)=C(OC(F)(F)F)[N]1 + F[C](F)F	269.6
C-F	Nc1nc(C(F)C(O)C=O)c(OC(F)(F)F)n1[C](F)F + fluorine atom, [F]	521.6
N-H	[NH]c1nc(C(F)C(O)C=O)c(OC(F)(F)F)n1C(F)(F)F + hydrogen atom, [H]	374.6
C-H	Nc1nc([C](F)C(O)C=O)c(OC(F)(F)F)n1C(F)(F)F + hydrogen atom, [H]	379.5
C-H	Nc1nc(C(F)[C](O)C=O)c(OC(F)(F)F)n1C(F)(F)F + hydrogen atom, [H]	341.2
O-H	Nc1nc(C(F)C([O])C=O)c(OC(F)(F)F)n1C(F)(F)F + hydrogen atom, [H]	467.1
C-H	Nc1nc(C(F)C(O)[C]=O)c(OC(F)(F)F)n1C(F)(F)F + hydrogen atom, [H]	384.7